Effects of one substituent, calculated (gas phase, 298.15 K, ±0.02 eV):

**Deprotonation enthalpy**

{"substituent": "nitro", "molecule": "O=CN1CC([N+](=O)[O-])CC1=O", "product": "O=CN1C[C-]([N+](=O)[O-])CC1=O", "deprotonation_enthalpy_ev": 14.644}
{"substituent": "formyl", "molecule": "O=CC1CC(=O)N(C=O)C1", "product": "O=C[C-]1CC(=O)N(C=O)C1", "deprotonation_enthalpy_ev": 15.035}
{"substituent": "acetyl", "molecule": "CC(=O)C1CC(=O)N(C=O)C1", "product": "CC(=O)[C-]1CC(=O)N(C=O)C1", "deprotonation_enthalpy_ev": 15.185}
{"substituent": "carboxy", "molecule": "O=CN1CC(C(=O)O)CC1=O", "product": "O=CN1C[C-](C(=O)O)CC1=O", "deprotonation_enthalpy_ev": 15.212}
{"substituent": "methylsulfonyl", "molecule": "CS(=O)(=O)C1CC(=O)N(C=O)C1", "product": "CS(=O)(=O)[C-]1CC(=O)N(C=O)C1", "deprotonation_enthalpy_ev": 15.244}
{"substituent": "methoxycarbonyl", "molecule": "COC(=O)C1CC(=O)N(C=O)C1", "product": "COC(=O)[C-]1CC(=O)N(C=O)C1", "deprotonation_enthalpy_ev": 15.349}
{"substituent": "cyano", "molecule": "N#CC1CC(=O)N(C=O)C1", "product": "N#C[C-]1CC(=O)N(C=O)C1", "deprotonation_enthalpy_ev": 15.417}
{"substituent": "carbamoyl", "molecule": "NC(=O)C1CC(=O)N(C=O)C1", "product": "NC(=O)[C-]1CC(=O)N(C=O)C1", "deprotonation_enthalpy_ev": 15.509}

**Hydrogenation of the C=O bond with [H][H]**

{"substituent": "cyano", "molecule": "N#CC(C=O)COC(F)(F)F", "product": "N#CC(CO)COC(F)(F)F", "reaction_enthalpy_ev": -0.939}
{"substituent": "cyanomethyl", "molecule": "N#CCC(C=O)COC(F)(F)F", "product": "N#CCC(CO)COC(F)(F)F", "reaction_enthalpy_ev": -0.847}
{"substituent": "aminomethyl", "molecule": "NCC(C=O)COC(F)(F)F", "product": "NCC(CO)COC(F)(F)F", "reaction_enthalpy_ev": -0.837}
{"substituent": "2-hydroxyethyl", "molecule": "O=CC(CCO)COC(F)(F)F", "product": "OCCC(CO)COC(F)(F)F", "reaction_enthalpy_ev": -0.832}
{"substituent": "4-pyridyl", "molecule": "O=CC(COC(F)(F)F)c1ccncc1", "product": "OCC(COC(F)(F)F)c1ccncc1", "reaction_enthalpy_ev": -0.816}
{"substituent": "cyclobutyl", "molecule": "O=CC(COC(F)(F)F)C1CCC1", "product": "OCC(COC(F)(F)F)C1CCC1", "reaction_enthalpy_ev": -0.807}
{"substituent": "H", "molecule": "O=CCCOC(F)(F)F", "product": "OCCCOC(F)(F)F", "reaction_enthalpy_ev": -0.796}

**Proton affinity**

{"substituent": "nitro", "molecule": "CC(=O)NCNC[N+](=O)[O-]", "product": "CC(=O)NC[NH2+]C[N+](=O)[O-]", "proton_affinity_ev": 9.060}
{"substituent": "cyano", "molecule": "CC(=O)NCNCC#N", "product": "CC(=O)NC[NH2+]CC#N", "proton_affinity_ev": 9.211}
{"substituent": "fluoro", "molecule": "CC(=O)NCNCF", "product": "CC(=O)NC[NH2+]CF", "proton_affinity_ev": 9.280}
{"substituent": "bromo", "molecule": "CC(=O)NCNCBr", "product": "CC(=O)NC[NH2+]CBr", "proton_affinity_ev": 9.282}
{"substituent": "chloro", "molecule": "CC(=O)NCNCCl", "product": "CC(=O)NC[NH2+]CCl", "proton_affinity_ev": 9.318}
{"substituent": "trifluoromethyl", "molecule": "CC(=O)NCNCC(F)(F)F", "product": "CC(=O)NC[NH2+]CC(F)(F)F", "proton_affinity_ev": 9.408}
{"substituent": "methylsulfonyl", "molecule": "CC(=O)NCNCS(C)(=O)=O", "product": "CC(=O)NC[NH2+]CS(C)(=O)=O", "proton_affinity_ev": 9.467}
{"substituent": "mercapto", "molecule": "CC(=O)NCNCS", "product": "CC(=O)NC[NH2+]CS", "proton_affinity_ev": 9.593}
{"substituent": "hydroxy", "molecule": "CC(=O)NCNCO", "product": "CC(=O)NC[NH2+]CO", "proton_affinity_ev": 9.603}
{"substituent": "formyl", "molecule": "CC(=O)NCNCC=O", "product": "CC(=O)NC[NH2+]CC=O", "proton_affinity_ev": 9.704}
{"substituent": "acetoxy", "molecule": "CC(=O)NCNCOC(C)=O", "product": "CC(=O)NC[NH2+]COC(C)=O", "proton_affinity_ev": 9.728}
{"substituent": "carboxy", "molecule": "CC(=O)NCNCC(=O)O", "product": "CC(=O)NC[NH2+]CC(=O)O", "proton_affinity_ev": 9.750}
{"substituent": "methoxy", "molecule": "COCNCNC(C)=O", "product": "COC[NH2+]CNC(C)=O", "proton_affinity_ev": 9.761}
{"substituent": "methylthio", "molecule": "CSCNCNC(C)=O", "product": "CSC[NH2+]CNC(C)=O", "proton_affinity_ev": 9.786}
{"substituent": "acetyl", "molecule": "CC(=O)CNCNC(C)=O", "product": "CC(=O)C[NH2+]CNC(C)=O", "proton_affinity_ev": 9.837}
{"substituent": "methoxycarbonyl", "molecule": "COC(=O)CNCNC(C)=O", "product": "COC(=O)C[NH2+]CNC(C)=O", "proton_affinity_ev": 9.871}
{"substituent": "acetamido", "molecule": "CC(=O)NCNCNC(C)=O", "product": "CC(=O)NC[NH2+]CNC(C)=O", "proton_affinity_ev": 9.880}
{"substituent": "H", "molecule": "CNCNC(C)=O", "product": "C[NH2+]CNC(C)=O", "proton_affinity_ev": 9.906}
{"substituent": "dimethylamino", "molecule": "CC(=O)NCNCN(C)C", "product": "CC(=O)NC[NH2+]CN(C)C", "proton_affinity_ev": 9.920}
{"substituent": "carbamoyl", "molecule": "CC(=O)NCNCC(N)=O", "product": "CC(=O)NC[NH2+]CC(N)=O", "proton_affinity_ev": 9.951}
{"substituent": "amino", "molecule": "CC(=O)NCNCN", "product": "CC(=O)NC[NH2+]CN", "proton_affinity_ev": 9.992}
{"substituent": "phenyl", "molecule": "CC(=O)NCNCc1ccccc1", "product": "CC(=O)NC[NH2+]Cc1ccccc1", "proton_affinity_ev": 9.998}
{"substituent": "methyl", "molecule": "CCNCNC(C)=O", "product": "CC[NH2+]CNC(C)=O", "proton_affinity_ev": 10.012}
{"substituent": "isopropyl", "molecule": "CC(=O)NCNCC(C)C", "product": "CC(=O)NC[NH2+]CC(C)C", "proton_affinity_ev": 10.062}
{"substituent": "ethyl", "molecule": "CCCNCNC(C)=O", "product": "CCC[NH2+]CNC(C)=O", "proton_affinity_ev": 10.062}
{"substituent": "hydroxymethyl", "molecule": "CC(=O)NCNCCO", "product": "CC(=O)NC[NH2+]CCO", "proton_affinity_ev": 10.065}
{"substituent": "tert-butyl", "molecule": "CC(=O)NCNCC(C)(C)C", "product": "CC(=O)NC[NH2+]CC(C)(C)C", "proton_affinity_ev": 10.065}
{"substituent": "cyclopropyl", "molecule": "CC(=O)NCNCC1CC1", "product": "CC(=O)NC[NH2+]CC1CC1", "proton_affinity_ev": 10.073}
{"substituent": "benzyl", "molecule": "CC(=O)NCNCCc1ccccc1", "product": "CC(=O)NC[NH2+]CCc1ccccc1", "proton_affinity_ev": 10.154}
{"substituent": "aminomethyl", "molecule": "CC(=O)NCNCCN", "product": "CC(=O)NC[NH2+]CCN", "proton_affinity_ev": 10.245}